## Deprotonation enthalpies, computed (isolated molecules, 298.15 K, ±2 kJ/mol)

### O=C(O)CNc1ccc([N+](=O)[O-])cc1

ion formed: atom, deprotonation enthalpy (kJ/mol)
O=C([O-])CNc1ccc([N+](=O)[O-])cc1: O, 1351
O=C(O)C[N-]c1ccc([N+](=O)[O-])cc1: N, 1370
O=C(O)[CH-]Nc1ccc([N+](=O)[O-])cc1: C, 1435

### O=C(O)CNc1ccccc1

O=C([O-])CNc1ccccc1: O, 1393
O=C(O)C[N-]c1ccccc1: N, 1439
O=C(O)[CH-]Nc1ccccc1: C, 1501

### O=C(O)CNc1cccs1

O=C([O-])CNc1cccs1: O, 1388
O=C(O)C[N-]c1cccs1: N, 1421
O=C(O)[CH-]Nc1cccs1: C, 1497

### O=C(O)CNc1ccncc1

O=C([O-])CNc1ccncc1: O, 1372
O=C(O)C[N-]c1ccncc1: N, 1408
O=C(O)[CH-]Nc1ccncc1: C, 1474